# Heats of reaction, computed (gas phase, 298.15 K, from a machine-learned potential, ±3 kJ/mol)

reaction: type | reaction enthalpy (kJ/mol) | Gibbs energy of reaction (kJ/mol)
- O=[N+]([O-])c1cccc(F)n1 + nitric acid (O[N+](=O)[O-]) ⇌ O=[N+]([O-])c1ccc([N+](=O)[O-])c(F)n1 + water (O): nitration of the aromatic ring with nitric acid | -79.6 | -74.4
- O=[N+]([O-])c1cccc(F)n1 + chlorine (ClCl) ⇌ O=[N+]([O-])c1cc(Cl)cc(F)n1 + hydrogen chloride (Cl): chlorination of the aromatic ring | -113.7 | -111.6
- O=[N+]([O-])c1cccc(F)n1 + nitric acid (O[N+](=O)[O-]) ⇌ O=[N+]([O-])c1ccc(F)nc1[N+](=O)[O-] + water (O): nitration of the aromatic ring with nitric acid | -75.1 | -69.1
- O=[N+]([O-])c1cccc(F)n1 + chlorine (ClCl) ⇌ O=[N+]([O-])c1ccc(Cl)c(F)n1 + hydrogen chloride (Cl): chlorination of the aromatic ring | -105.3 | -103.3
- O=[N+]([O-])c1cccc(F)n1 + 3 hydrogen ([H][H]) ⇌ Nc1cccc(F)n1 + 2 water (O): reduction of the nitro group with hydrogen | -500.0 | -485.9
- O=[N+]([O-])c1cccc(O)n1 + chlorine (ClCl) ⇌ O=[N+]([O-])c1nc(O)ccc1Cl + hydrogen chloride (Cl): chlorination of the aromatic ring | -92.3 | -91.5
- O=[N+]([O-])c1cccc(O)n1 + chlorine (ClCl) ⇌ O=[N+]([O-])c1cc(Cl)cc(O)n1 + hydrogen chloride (Cl): chlorination of the aromatic ring | -115.9 | -113.7
- O=[N+]([O-])c1cccc(O)n1 + nitric acid (O[N+](=O)[O-]) ⇌ O=[N+]([O-])c1ccc(O)nc1[N+](=O)[O-] + water (O): nitration of the aromatic ring with nitric acid | -80.9 | -74.8
- O=[N+]([O-])c1cccc(O)n1 + nitric acid (O[N+](=O)[O-]) ⇌ O=[N+]([O-])c1cc(O)nc([N+](=O)[O-])c1 + water (O): nitration of the aromatic ring with nitric acid | -103.5 | -97.7
- O=[N+]([O-])c1cccc(O)n1 + 3 hydrogen ([H][H]) ⇌ Nc1cccc(O)n1 + 2 water (O): reduction of the nitro group with hydrogen | -491.7 | -477.6